Electron affinities of radicals, calculated (isolated molecules, 298.15 K, ±1.9 kJ/mol):

{"radical": "N#Cc1ccc([S])o1", "anion": "N#Cc1ccc([S-])o1", "electron_affinity_kj_per_mol": 280.6}
{"radical": "[NH]C(=O)c1ccc(F)o1", "anion": "[NH-]C(=O)c1ccc(F)o1", "electron_affinity_kj_per_mol": 304.0}
{"radical": "[NH]Cc1ccc(Br)o1", "anion": "[NH-]Cc1ccc(Br)o1", "electron_affinity_kj_per_mol": 109.5}
{"radical": "[NH]c1ccc(C2CC2)o1", "anion": "[NH-]c1ccc(C2CC2)o1", "electron_affinity_kj_per_mol": 113.4}
{"radical": "[NH]c1ccc(C=O)o1", "anion": "[NH-]c1ccc(C=O)o1", "electron_affinity_kj_per_mol": 217.9}
{"radical": "[NH]c1ccc(N)o1", "anion": "[NH-]c1ccc(N)o1", "electron_affinity_kj_per_mol": 81.5}